# Reaction energies (computed, gas phase, 298.15 K, ±0.5 kcal/mol)

reaction                                                                              ΔH (kcal/mol)  ΔG (kcal/mol)
CCCO (1-propanol) + CC[N+](=O)[O-] = O=[N+]([O-])CCCCO + C (methane)                  -4.1           -0.7
O=[N+]([O-])CCC(Cl)CO + Cl (hydrogen chloride) = O=[N+]([O-])CCCCO + ClCl (chlorine)  30.7           30.6
C=CCC[N+](=O)[O-] + O (water) = O=[N+]([O-])CCCCO                                     -9.6           2.6
NCCCCO + 2 O (water) = O=[N+]([O-])CCCCO + 3 [H][H] (hydrogen)                        104.1          100.7
CCCS + C[N+](=O)[O-] (nitromethane) = O=[N+]([O-])CCCS + C (methane)                  -5.3           -2.0
CCC[N+](=O)[O-] + CS (methanethiol) = O=[N+]([O-])CCCS + C (methane)                  -3.7           -1.1
O=[N+]([O-])CC(Cl)CS + Cl (hydrogen chloride) = O=[N+]([O-])CCCS + ClCl (chlorine)    28.0           27.5
NCCCS + 2 O (water) = O=[N+]([O-])CCCS + 3 [H][H] (hydrogen)                          102.3          99.3
O=[N+]([O-])NCCC(F)Cl + Cl (hydrogen chloride) = O=[N+]([O-])NCCCF + ClCl (chlorine)  30.9           30.0
CCCF + CN[N+](=O)[O-] = O=[N+]([O-])NCCCF + C (methane)                               -4.5           -2.1
CCCN[N+](=O)[O-] + CF (fluoromethane) = O=[N+]([O-])NCCCF + C (methane)               -6.0           -4.4
O=[N+]([O-])NC(Cl)CCF + Cl (hydrogen chloride) = O=[N+]([O-])NCCCF + ClCl (chlorine)  29.3           29.0
CCCO (1-propanol) + CN[N+](=O)[O-] = O=[N+]([O-])NCCCO + C (methane)                  -6.6           -4.1
O=CCCN[N+](=O)[O-] + [H][H] (hydrogen) = O=[N+]([O-])NCCCO                            -17.0          -8.5
CCCN[N+](=O)[O-] + CO (methanol) = O=[N+]([O-])NCCCO + C (methane)                    -7.3           -5.1
C=CCN[N+](=O)[O-] + O (water) = O=[N+]([O-])NCCCO                                     -11.3          -0.2
CB(O)O + CCCO (1-propanol) = OCCCB(O)O + C (methane)                                  -3.8           -0.7
OCC(Cl)CB(O)O + Cl (hydrogen chloride) = OCCCB(O)O + ClCl (chlorine)                  31.4           30.1
CCCB(O)O + CO (methanol) = OCCCB(O)O + C (methane)                                    -9.2           -6.8
C=CCB(O)O + O (water) = OCCCB(O)O                                                     -9.6           2.0
O=CCCC(F)(F)F + [H][H] (hydrogen) = OCCCC(F)(F)F                                      -17.1          -8.4
CCC(F)(F)F + CCO (ethanol) = OCCCC(F)(F)F + C (methane)                               -2.5           -0.5
C=CCC(F)(F)F + O (water) = OCCCC(F)(F)F                                               -9.7           1.5
OCC(Cl)CC(F)(F)F + Cl (hydrogen chloride) = OCCCC(F)(F)F + ClCl (chlorine)            28.9           27.7